## Reaction enthalpies from bond strengths, computed (isolated molecules, 298.15 K, bond dissociation enthalpies in kJ/mol, ±2 kJ/mol)

COc1csc(OC(C)=O)n1 + hydrogen peroxide (OO) → peracetic acid (CC(=O)OO) + COc1csc(O)n1: ΔH -47 kJ/mol
  broken: O-C in COc1csc(OC(C)=O)n1 409, O-O in hydrogen peroxide (OO) 210
  formed: O-O in peracetic acid (CC(=O)OO) 192, C-O in COc1csc(O)n1 474